**Calculated acidities (gas phase, 298.15 K, ±2 kJ/mol)**

**NC(CO)C(=O)OCO**

ion formed,atom,deprotonation enthalpy (kJ/mol)
N[C-](CO)C(=O)OCO,C,1493.3
NC(C[O-])C(=O)OCO,O,1518.2
[NH-]C(CO)C(=O)OCO,N,1565.2

**NC(CO)C(=O)OC[N+](=O)[O-]**

ion formed,atom,deprotonation enthalpy (kJ/mol)
NC(CO)C(=O)O[CH-][N+](=O)[O-],C,1449.2
N[C-](CO)C(=O)OC[N+](=O)[O-],C,1470.8
NC(C[O-])C(=O)OC[N+](=O)[O-],O,1502.8
[NH-]C(CO)C(=O)OC[N+](=O)[O-],N,1535.9

**NC(Cc1ccccc1)C(=O)OCBr**

ion formed,atom,deprotonation enthalpy (kJ/mol)
N[C-](Cc1ccccc1)C(=O)OCBr,C,1479.1
[NH-]C(Cc1ccccc1)C(=O)OCBr,N,1575.0